Computed geometry (isolated molecules, Å, at the energy minimum)

CC[C@@H]1C[C@H](OC(C)=O)CCC1=O, C10H16O3:

Rotational constants (GHz): 1.502, 0.427, 0.359

29
C10H16O3
C 0.9815 0.2505 -0.6209
H -3.4512 1.0591 2.0997
H 0.5574 0.7457 -1.4965
H -1.9360 -0.9354 2.2113
H -4.3632 -0.4396 1.9497
C 1.5586 1.2698 0.3387
H 0.0020 2.7393 0.0747
H -4.0271 0.5253 0.5160
H -0.4743 -1.3259 -0.6705
H 0.8158 2.8505 1.6438
C 0.4423 2.1603 0.8915
H 2.0509 0.7427 1.1584
C -3.6153 0.1885 1.4684
H 2.3139 1.8717 -0.1655
H 0.3760 -1.1576 0.8689
C -1.2361 0.2568 0.5841
C -0.6419 1.3059 1.5112
O 0.9153 -1.1010 -2.9153
O -0.9612 1.4162 2.6743
H -2.5069 -1.4562 0.6332
C -2.3175 -0.5777 1.2538
H -1.6677 0.7979 -0.2678
O 2.0770 -0.5749 -1.0599
H 2.9484 -2.5280 -3.5295
C -0.0832 -0.6033 0.0450
C 1.9044 -1.2083 -2.2369
H 3.2450 -2.7982 -1.7944
C 3.1009 -2.0484 -2.5697
H 3.9922 -1.4257 -2.5958

C[C@@H](Sc1cnnnc1)C(C)(C)C, C9H15N3S:

Rotational constants (GHz): 1.745, 0.361, 0.338

28
C9H15N3S
H 0.9194 -1.6215 1.6935
C 1.4403 0.4054 -1.9694
N -5.0016 -0.7596 0.3753
H -1.9319 -1.7946 0.2480
H 1.0755 -0.5055 -2.4473
C 0.2607 -0.2489 0.1540
C 0.3399 -0.7036 1.6062
S -0.9443 1.1156 -0.0075
H 1.4614 2.3299 -0.0138
C -2.4783 0.3083 0.1571
H 2.2624 -1.8716 -0.6207
C 1.6086 0.1992 -0.4639
H 3.0999 1.7383 -0.2635
H -0.6527 -0.8972 2.0088
H 3.5496 -0.6774 -0.7861
H 0.8011 0.0618 2.2279
H 2.2649 1.3873 1.2456
H 0.7402 1.2088 -2.1924
C -3.6380 1.0830 0.1866
H 2.4014 0.6586 -2.4174
C 2.6336 -0.9162 -0.2457
C 2.1308 1.4887 0.1692
H 2.8896 -1.0349 0.8059
N -4.8522 0.5580 0.2906
C -2.7187 -1.0551 0.2514
N -3.9541 -1.5560 0.3564
H -3.5976 2.1628 0.1239
H -0.1100 -1.0634 -0.4726